# Dog cut from zinc sulfide, Zn10S10, computed

Root-mean-square spreads of the atoms along three axes (Å): as cut 5.2 × 2.2 × 1.4, relaxed 4.7 × 1.6 × 1.1

Energy released: 16.9 eV, ±2%

As cut (Å):
Zn (-5.38, -2.66, -2.69); Zn (-5.38, -0.01, -0.02); S (-4.04, -1.33, -1.37); S (-4.03, 1.36, 1.35); Zn (-2.67, -0.01, 2.71); S (-1.32, -1.37, 1.37); Zn (-0.01, -0.01, -0.03); S (1.35, 1.39, 1.37); Zn (2.68, 0.01, 2.74); S (4.04, -1.34, 1.35); S (4.05, 1.35, -1.34); Zn (5.34, -2.72, -2.67); Zn (5.41, -0.03, 0.01); Zn (5.41, 2.69, -2.68); S (6.72, -1.34, -1.35); S (6.73, 1.35, 1.35); Zn (8.06, 0.02, 2.69); S (9.39, -1.33, 6.72); S (9.40, 1.37, 4.04); Zn (10.75, 0.03, 5.38)

Relaxed (Å):
Zn -5.79 -3.31 -1.44
Zn -3.88 -1.72 0.59
S -3.78 -2.40 -1.43
S -3.98 -1.02 2.60
Zn -1.88 -1.07 2.95
S 0.21 -1.12 3.37
Zn 0.71 0.38 1.92
S 1.15 1.91 0.50
Zn 2.92 0.85 -0.18
S 3.79 -1.05 1.07
S 4.43 0.94 -1.90
Zn 5.20 -0.92 -0.71
Zn 5.28 0.27 2.10
Zn 6.17 1.52 -0.55
S 7.46 -0.47 -0.77
S 5.78 2.53 1.46
Zn 7.63 1.88 2.50
S 7.12 -0.37 3.32
S 9.68 1.09 2.22
Zn 8.25 -0.46 1.30


# Dumbbell cut from germanium, Ge31H48, heated, 1.5 ps at each temperature

| temperature (K) | bonds left from before heating | pieces | outcome |
| --- | --- | --- | --- |
| 300 | 100% | 1 | holds its shape |
| 700 | 100% | 1 | holds its shape |
| 1100 | 100% | 1 | holds its shape |
| 1600 | 100% | 1 | holds its shape |
| 2200 | 100% | 1 | holds its shape |


# Ladder cut from magnesium oxide, Mg14O14, heated, 1.5 ps at each temperature

| temperature (K) | bonds left from before heating | pieces | outcome |
| --- | --- | --- | --- |
| 300 | 100% | 1 | bends but holds |
| 700 | 98% | 1 | folds up |
| 1100 | 93% | 1 | bends but holds |
| 1600 | 84% | 1 | rearranges |
| 2200 | 81% | 1 | rearranges |


# Six-legged bug cut from silicon, H28Si30, heated, 1.5 ps at each temperature

temperature (K),bonds left from before heating,pieces,outcome
300,100%,1,holds its shape
700,100%,1,holds its shape
1100,100%,1,holds its shape
1600,100%,1,holds its shape
2200,100%,1,holds its shape


# Stick-man cut from magnesium oxide, Mg20O20, heated, 1.5 ps at each temperature

temperature (K)  bonds left from before heating  pieces  outcome
300              100%                            1       bends but holds
700              89%                             1       bends but holds
1100             86%                             1       bends but holds
1600             78%                             1       rearranges
2200             80%                             1       rearranges


# Wagon cut from table salt, Na28Cl28, heated, 1.5 ps at each temperature

| temperature (K) | bonds left from before heating | pieces | outcome |
| --- | --- | --- | --- |
| 300 | 100% | 1 | bends but holds |
| 700 | 93% | 1 | bends but holds |
| 1100 | 81% | 1 | rearranges |
| 1600 | 54% | 1 | loses its order |
| 2200 | 36% | 2 | loses its order and sheds a piece |

Pieces at the end of 2200 K: Na26Cl26 and Na2Cl2

Relaxed (Å):
Cl (-7.95, -6.17, -1.88); Na (-7.80, -6.86, 0.62); Na (-7.08, -3.77, -1.11); Cl (-7.33, -4.44, 1.59); Cl (-6.66, -1.23, -0.57); Na (-5.98, -1.69, 2.14); Cl (-9.93, -0.94, 1.85); Na (-8.97, -2.97, 3.07); Cl (-5.89, 1.05, 2.06); Na (-8.38, 0.55, 3.51); Cl (-7.29, -1.63, 4.47); Cl (-7.73, 2.57, -1.45); Na (-8.50, 0.57, 0.28); Na (-9.39, 4.15, -0.01); Cl (-9.10, 2.71, 2.11); Na (-5.44, -6.91, -1.79); Cl (-5.36, -7.74, 0.70); Cl (-4.47, -4.53, -1.33); Na (-4.69, -5.24, 1.29); Na (-3.10, -2.42, -0.54); Cl (-3.64, -2.94, 2.12); Cl (-2.96, 0.21, -0.87); Na (-3.23, 1.60, 1.49); Na (-5.43, 1.15, -0.84); Cl (-4.36, 3.60, 0.07); Cl (-7.56, 5.90, 0.37); Na (-6.59, 3.67, 1.65); Na (-6.12, 4.76, -1.41); Na (-1.28, -1.87, 2.49); Cl (-0.94, 0.69, 2.36); Cl (-0.45, -2.54, 0.09); Na (-0.40, 0.09, -0.18); Cl (2.15, -8.39, -3.87); Na (2.16, -8.12, -1.26); Na (2.14, -5.71, -3.89); Cl (1.82, -5.55, -1.22); Cl (1.90, -3.03, -4.19); Na (1.71, -2.87, -1.44); Na (2.16, -0.40, -4.43); Cl (1.76, 0.14, -1.76); Cl (2.21, 2.20, -5.03); Na (2.19, 2.73, -2.36); Na (2.64, 4.79, -5.19); Cl (2.24, 5.35, -2.67); Na (4.72, -8.18, -3.46); Cl (4.75, -8.09, -0.85); Cl (4.90, -5.60, -3.86); Na (4.51, -5.44, -1.12); Na (4.58, -3.02, -3.83); Cl (4.46, -2.73, -1.14); Cl (4.88, -0.47, -4.33); Na (4.51, -0.13, -1.65); Na (4.94, 2.15, -4.63); Cl (4.86, 2.51, -1.90); Cl (5.25, 4.73, -5.13); Na (4.83, 5.05, -2.57)